**Proton affinities (calculated, gas phase, 298.15 K, from a machine-learned potential, ±0.5 kcal/mol)**

C=Cc1cc(SC)no1:

ion formed: atom | proton affinity (kcal/mol)
C=Cc1cc(SC)[nH+]o1: N | 212.4
C=Cc1cc([SH+]C)no1: S | 190.5

NCC1CC(Br)CO1:

[NH3+]CC1CC(Br)CO1: N | 225.3

C#CCC(N)CN:

C#CCC([NH3+])CN: N | 229.4
C#CCC(N)C[NH3+]: N | 229.1

CCC(=O)C(=O)CO:

CCC(=[OH+])C(=O)CO: O | 191.7

Fc1ccncc1F:

Fc1cc[nH+]cc1F: N | 212.2

OCCN=CCC1CC1:

OCC[NH+]=CCC1CC1: N | 229.4

CCCN=CCN(C)C:

CCCN=CC[NH+](C)C: N | 235.8
CCC[NH+]=CCN(C)C: N | 233.8

CS(=O)(=O)CN:

CS(=O)(=O)C[NH3+]: N | 204.8
CS(=O)(=[OH+])CN: O | 196.8